**Computed dissociation curves (isolated molecules, molecules kept rigid in the shapes that they have in contact, zero with the same shapes far apart, from a machine-learned potential, ±0.1 kcal/mol)**

**C/C=C/O and FC(F)F, O···C**

{"distance_angstrom": 2.73, "energy_kcal_per_mol": -1.1}
{"distance_angstrom": 2.93, "energy_kcal_per_mol": -2.9}
{"distance_angstrom": 3.13, "energy_kcal_per_mol": -3.3}
{"distance_angstrom": 3.33, "energy_kcal_per_mol": -3.1}
{"distance_angstrom": 3.53, "energy_kcal_per_mol": -2.7}
{"distance_angstrom": 3.83, "energy_kcal_per_mol": -2.0}
{"distance_angstrom": 4.13, "energy_kcal_per_mol": -1.5}
{"distance_angstrom": 4.63, "energy_kcal_per_mol": -1.0}
{"distance_angstrom": 5.13, "energy_kcal_per_mol": -0.6}
{"distance_angstrom": 6.13, "energy_kcal_per_mol": -0.3}
{"distance_angstrom": 7.13, "energy_kcal_per_mol": -0.2}
{"distance_angstrom": 9.13, "energy_kcal_per_mol": -0.1}

**CP(C)/C=C/Cl and COC, C···O**

{"distance_angstrom": 2.92, "energy_kcal_per_mol": -2.1}
{"distance_angstrom": 3.12, "energy_kcal_per_mol": -3.7}
{"distance_angstrom": 3.32, "energy_kcal_per_mol": -4.0}
{"distance_angstrom": 3.52, "energy_kcal_per_mol": -3.8}
{"distance_angstrom": 3.72, "energy_kcal_per_mol": -3.4}
{"distance_angstrom": 4.02, "energy_kcal_per_mol": -2.7}
{"distance_angstrom": 4.32, "energy_kcal_per_mol": -2.1}
{"distance_angstrom": 4.82, "energy_kcal_per_mol": -1.3}
{"distance_angstrom": 5.32, "energy_kcal_per_mol": -0.9}
{"distance_angstrom": 6.32, "energy_kcal_per_mol": -0.4}
{"distance_angstrom": 7.32, "energy_kcal_per_mol": -0.2}
{"distance_angstrom": 9.32, "energy_kcal_per_mol": -0.1}

**C[C@@H]1CN1 and c1ccoc1, C···C**

{"distance_angstrom": 2.91, "energy_kcal_per_mol": -1.5}
{"distance_angstrom": 3.11, "energy_kcal_per_mol": -3.4}
{"distance_angstrom": 3.31, "energy_kcal_per_mol": -3.9}
{"distance_angstrom": 3.51, "energy_kcal_per_mol": -3.6}
{"distance_angstrom": 3.71, "energy_kcal_per_mol": -3.1}
{"distance_angstrom": 4.01, "energy_kcal_per_mol": -2.4}
{"distance_angstrom": 4.31, "energy_kcal_per_mol": -1.7}
{"distance_angstrom": 4.81, "energy_kcal_per_mol": -1.0}
{"distance_angstrom": 5.31, "energy_kcal_per_mol": -0.6}
{"distance_angstrom": 6.31, "energy_kcal_per_mol": -0.2}
{"distance_angstrom": 7.31, "energy_kcal_per_mol": -0.1}
{"distance_angstrom": 9.31, "energy_kcal_per_mol": 0.0}

**C#C[C@@H](Br)CO and CCl, Br···Cl**

{"distance_angstrom": 3.54, "energy_kcal_per_mol": -2.8}
{"distance_angstrom": 3.74, "energy_kcal_per_mol": -3.9}
{"distance_angstrom": 3.94, "energy_kcal_per_mol": -4.1}
{"distance_angstrom": 4.14, "energy_kcal_per_mol": -3.9}
{"distance_angstrom": 4.34, "energy_kcal_per_mol": -3.5}
{"distance_angstrom": 4.64, "energy_kcal_per_mol": -2.8}
{"distance_angstrom": 4.94, "energy_kcal_per_mol": -2.2}
{"distance_angstrom": 5.44, "energy_kcal_per_mol": -1.4}
{"distance_angstrom": 5.94, "energy_kcal_per_mol": -0.8}
{"distance_angstrom": 6.94, "energy_kcal_per_mol": -0.3}
{"distance_angstrom": 7.94, "energy_kcal_per_mol": -0.2}
{"distance_angstrom": 9.94, "energy_kcal_per_mol": -0.1}

**ClCC(Cl)Cl and c1ccccc1, Cl···C**

{"distance_angstrom": 3.25, "energy_kcal_per_mol": -2.8}
{"distance_angstrom": 3.45, "energy_kcal_per_mol": -5.0}
{"distance_angstrom": 3.65, "energy_kcal_per_mol": -5.6}
{"distance_angstrom": 3.85, "energy_kcal_per_mol": -5.3}
{"distance_angstrom": 4.05, "energy_kcal_per_mol": -4.6}
{"distance_angstrom": 4.35, "energy_kcal_per_mol": -3.6}
{"distance_angstrom": 4.65, "energy_kcal_per_mol": -2.7}
{"distance_angstrom": 5.15, "energy_kcal_per_mol": -1.7}
{"distance_angstrom": 5.65, "energy_kcal_per_mol": -1.0}
{"distance_angstrom": 6.65, "energy_kcal_per_mol": -0.5}
{"distance_angstrom": 7.65, "energy_kcal_per_mol": -0.2}
{"distance_angstrom": 9.65, "energy_kcal_per_mol": -0.1}

**CC(=O)CCS and S, S···S**

{"distance_angstrom": 3.63, "energy_kcal_per_mol": -2.7}
{"distance_angstrom": 3.83, "energy_kcal_per_mol": -3.7}
{"distance_angstrom": 4.03, "energy_kcal_per_mol": -4.0}
{"distance_angstrom": 4.23, "energy_kcal_per_mol": -3.8}
{"distance_angstrom": 4.43, "energy_kcal_per_mol": -3.5}
{"distance_angstrom": 4.73, "energy_kcal_per_mol": -2.9}
{"distance_angstrom": 5.03, "energy_kcal_per_mol": -2.3}
{"distance_angstrom": 5.53, "energy_kcal_per_mol": -1.5}
{"distance_angstrom": 6.03, "energy_kcal_per_mol": -1.0}
{"distance_angstrom": 7.03, "energy_kcal_per_mol": -0.4}
{"distance_angstrom": 8.03, "energy_kcal_per_mol": -0.1}
{"distance_angstrom": 10.03, "energy_kcal_per_mol": 0.0}